**Torsional profiles (calculated, gas phase, the rest relaxed at each angle, atoms numbered as in the SMILES, hydrogens last, ±0.1 kcal/mol)**

C/C(=C/C#N)C(F)(F)F:

C1-C2-C6-F7 angle (degrees)  energy (kcal/mol)
0                            0.8
60                           0.0
120                          0.8
180                          0.0
240                          0.8
300                          0.0

ClC/C=C/c1ccco1:

C3-C4-C5-C6 angle (degrees)  energy (kcal/mol)
0                            1.2
60                           3.6
120                          4.6
180                          0.0
240                          4.6
300                          3.6

CC(C)(C)CCC#N:

C2-C5-C6-C7 angle (degrees)  energy (kcal/mol)
0                            5.5
60                           1.1
120                          2.5
180                          0.0
240                          2.5
300                          1.1